**Bonds broken and formed (computed, isolated molecules, 298.15 K, bond dissociation enthalpies in kJ/mol, ±2 kJ/mol)**

CC(=O)C(C)(C)CC1CC1 + hydrogen, [H][H] → cyclopropane, C1CC1 + CC(=O)C(C)(C)C: ΔH -33.1 kJ/mol
  broken: C-C in CC(=O)C(C)(C)CC1CC1 410.8, H-H in hydrogen, [H][H] 435.4
  formed: C-H in cyclopropane, C1CC1 454.7, C-H in CC(=O)C(C)(C)C 424.6